Calculated positions (pm), molecules relaxed and distorted. Atoms in the order of the SMILES, hydrogens last

# C#CCc1ccnc(O)c1

Relaxed:
atom x y z
C1 4.7 341.8 79.7
C2 -45.3 233.7 97.2
C3 -104.4 101.2 117.0
C4 -43.6 -1.6 24.7
C5 -90.7 -16.9 -106.1
C6 -31.1 -111.6 -187.1
N7 70.3 -190.0 -147.4
C8 113.7 -173.6 -23.8
O9 215.6 -251.8 17.3
C10 60.8 -81.5 66.9
H11 48.9 437.2 64.7
H12 -211.9 107.1 99.6
H13 -89.9 70.8 220.7
H14 -172.0 43.8 -143.3
H15 -65.1 -126.8 -288.6
H16 238.0 -307.8 -57.8
H17 102.0 -74.4 166.5

44 zJ higher:
atom x y z
C1 7.2 344.7 78.9
C2 -45.3 233.2 94.5
C3 -106.9 103.3 118.2
C4 -42.9 -2.7 24.2
C5 -90.4 -15.5 -107.1
C6 -30.7 -111.7 -188.6
N7 71.1 -191.3 -143.8
C8 114.9 -174.1 -23.2
O9 212.4 -252.9 16.4
C10 63.1 -82.6 65.6
H11 49.5 437.8 64.7
H12 -214.3 107.5 98.1
H13 -92.4 73.0 222.6
H14 -172.7 41.2 -137.2
H15 -65.3 -123.8 -290.5
H16 240.0 -309.8 -59.6
H17 103.3 -77.9 167.6

# CC(=O)C=C=CS(C)(=O)=O

1082 zJ higher:
atom x y z
C1 264.3 -58.9 -116.6
C2 261.4 63.0 -57.1
O3 343.5 143.2 -81.8
C4 154.9 128.4 68.7
C5 35.9 30.1 67.0
C6 -25.5 -64.5 87.0
S7 -173.0 -56.1 -7.3
C8 -297.0 34.5 88.2
O9 -131.1 6.5 -123.2
O10 -228.9 -200.9 -17.2
H11 134.9 -63.5 -174.3
H12 322.3 -84.3 -206.0
H13 240.2 -157.4 -46.9
H14 151.5 227.8 92.4
H15 -50.8 -121.6 184.0
H16 -401.6 31.1 36.6
H17 -326.4 -0.2 185.4
H18 -276.7 138.9 93.5

Relaxed:
atom x y z
C1 240.2 -63.4 -130.4
C2 257.2 69.8 -63.2
O3 348.0 145.9 -88.2
C4 154.6 110.1 37.8
C5 57.5 30.8 74.7
C6 -40.8 -50.5 102.1
S7 -181.3 -54.1 -5.4
C8 -304.9 33.5 85.0
O9 -149.6 21.3 -122.7
O10 -221.6 -191.1 -14.7
H11 144.3 -66.5 -182.1
H12 321.4 -78.6 -200.8
H13 239.7 -143.2 -56.2
H14 164.0 210.0 78.5
H15 -40.0 -122.9 182.5
H16 -395.1 28.8 24.3
H17 -320.9 -16.1 180.3
H18 -272.7 136.3 98.3

# CCSCNC(C)=O

45 zJ higher:
atom x y z
C1 -99.5 145.5 -181.9
C2 -114.5 155.5 -33.6
S3 25.4 216.2 58.0
C4 142.5 80.9 38.9
N5 102.8 -37.2 104.7
C6 51.4 -147.7 31.2
C7 3.3 -259.9 118.5
O8 48.2 -146.9 -91.7
H9 -191.1 114.0 -229.8
H10 -72.4 241.4 -229.4
H11 -19.2 71.9 -207.7
H12 -145.0 58.9 14.2
H13 -197.8 225.7 -8.3
H14 237.9 120.2 78.9
H15 157.4 58.7 -69.1
H16 86.6 -33.6 200.2
H17 -21.2 -231.0 218.0
H18 -79.4 -309.3 64.4
H19 89.2 -332.1 123.5

Relaxed:
atom x y z
C1 -98.4 146.0 -183.1
C2 -117.7 156.0 -32.9
S3 25.4 221.0 56.8
C4 141.3 83.7 36.9
N5 99.8 -37.7 102.3
C6 52.6 -144.8 32.3
C7 6.4 -260.8 116.8
O8 51.6 -148.5 -89.5
H9 -190.7 112.1 -230.1
H10 -71.8 242.8 -225.0
H11 -20.8 73.7 -207.7
H12 -144.3 59.4 10.0
H13 -198.0 225.4 -8.2
H14 235.1 119.5 79.0
H15 156.0 60.3 -68.2
H16 85.5 -35.2 201.6
H17 -22.4 -230.9 217.4
H18 -77.3 -309.1 67.3
H19 87.7 -332.9 124.0